Calculated positions (Å) and forces (eV/Å, ±0.009), one bond to hydrogen stretched or pressed. Atoms in the order of the SMILES, hydrogens last

| molecule | bond | relaxed length (Å) | length (Å) | force on H, away from its neighbour (eV/Å) | energy above the relaxed shape (eV) |
| --- | --- | --- | --- | --- | --- |
| S[C@H]1C[C@H]2CCC[C@@H]1C2 | C8–H21 | 1.091 | 1.309 | -3.803 | 0.511 |
| CC(=O)/C=C/OCBr | C4–H12 | 1.079 | 1.295 | -4.236 | 0.559 |

## S[C@H]1C[C@H]2CCC[C@@H]1C2

23
positions, forces
S -1.997 -1.979 -0.143 0.011 0.012 0.013
C -0.820 -0.886 -0.989 0.048 -0.173 -0.098
C -1.257 0.597 -0.853 -0.004 -0.013 0.020
C 0.040 1.365 -0.526 0.012 -0.038 0.032
C 0.229 1.520 0.984 0.022 0.015 0.034
C 0.079 0.178 1.702 -0.053 0.050 -0.063
C 0.832 -0.950 0.997 0.131 -0.199 -0.082
C 0.646 -0.921 -0.521 1.562 -2.461 -1.337
C 1.129 0.428 -1.061 0.114 -0.124 -0.082
H -1.412 -3.136 -0.476 0.003 0.004 -0.012
H -0.838 -1.158 -2.043 -0.001 0.007 0.015
H -2.009 0.731 -0.075 -0.001 -0.001 0.009
H -1.697 0.941 -1.787 0.006 -0.011 -0.006
H 0.060 2.343 -1.007 0.008 -0.005 -0.010
H -0.494 2.234 1.384 -0.009 0.005 0.001
H 1.224 1.936 1.169 -0.019 -0.006 -0.007
H -0.978 -0.087 1.748 -0.005 -0.003 0.001
H 0.417 0.264 2.735 0.019 -0.012 -0.002
H 0.506 -1.910 1.399 -0.007 0.013 -0.001
H 1.904 -0.865 1.198 -0.005 0.001 -0.004
H 1.274 -1.935 -1.060 -1.831 2.938 1.574
H 1.139 0.425 -2.153 -0.003 0.008 0.002
H 2.126 0.694 -0.710 0.001 -0.007 0.002

## CC(=O)/C=C/OCBr

15
positions, forces
C 1.649 1.588 1.274 -0.022 0.009 -0.004
C 0.194 1.244 1.092 0.229 0.021 0.009
O -0.686 1.834 1.688 -0.002 -0.079 -0.074
C -0.088 0.141 0.143 2.934 -1.614 -1.752
C -1.361 -0.212 -0.068 0.165 -0.158 -0.156
O -1.826 -1.196 -0.870 -0.028 -0.024 -0.012
C -0.899 -2.016 -1.493 0.001 -0.030 -0.019
Br -0.061 -1.173 -3.046 -0.009 -0.017 -0.016
H 2.186 0.717 1.650 0.003 -0.006 0.003
H 2.091 1.848 0.312 -0.005 0.005 0.001
H 1.751 2.415 1.968 -0.003 0.010 0.008
H 0.908 -0.416 -0.470 -3.253 1.834 2.000
H -2.169 0.304 0.429 0.023 0.035 0.020
H -1.433 -2.872 -1.881 -0.013 0.012 0.000
H -0.088 -2.298 -0.828 -0.017 0.002 -0.008